Calculated heats of reaction (gas phase, 298.15 K, from a machine-learned potential, ±3 kJ/mol)

reaction,type,reaction enthalpy (kJ/mol)
CC(C)c1cccc(OP(=O)(O)O)c1 + O[N+](=O)[O-] ⇌ CC(C)c1cc(OP(=O)(O)O)ccc1[N+](=O)[O-] + O,nitration of the aromatic ring with nitric acid,-112
COOC(=O)COc1ccccc1 + C ⇌ COOC(C)=O + COc1ccccc1,exchange of groups with methane,2
O=C(C[N+](=O)[O-])c1ccccc1 + O[N+](=O)[O-] ⇌ O=C(C[N+](=O)[O-])c1ccccc1[N+](=O)[O-] + O,nitration of the aromatic ring with nitric acid,-106
C#Cc1ccc2ccc(N(C)C)nc2c1 + ClCl ⇌ C#Cc1ccc2ccc(N(C)CCl)nc2c1 + Cl,chlorination of a saturated carbon,-136
COCOC(=O)C=C[N+](=O)[O-] + Cl ⇌ COCOC(=O)CC(Cl)[N+](=O)[O-],addition of hydrogen chloride to the C=C bond,-56
O=Cc1cccnc1F + NO ⇌ ON=Cc1cccnc1F + O,oxime formation,-57